# Proton affinities of COC(=O)c1cccc(CCC(C)(C)C)c1 (calculated, isolated molecules, 298.15 K, machine-learned potential, ±3 kJ/mol)

ion formed,atom,proton affinity (kJ/mol)
COC(=[OH+])c1cccc(CCC(C)(C)C)c1,O,860